**Calculated vibrations (gas phase, harmonic)**

FC(F)(F)c1nc(/C=C/c2cnncn2)c[nH]1, C9H6F3N5

Vibrational wavenumbers, cm⁻¹: 15, 37, 49, 54, 111, 136, 146, 201, 227, 304, 323, 363, 381, 410, 415, 498, 540, 549, 589, 592, 625, 684, 690, 750, 754, 780, 808, 809, 881, 910, 936, 983, 988, 1005, 1006, 1016, 1059, 1113, 1136, 1154, 1207, 1219, 1222, 1258, 1277, 1328, 1341, 1345, 1352, 1414, 1477, 1498, 1549, 1567, 1597, 1605, 1698, 3182, 3188, 3192, 3200, 3282, 3669
Zero-point energy: 405 kJ/mol
Entropy at 298.15 K (vibrations below 60 cm^-1 counted as 60): 500.2 J/(mol K)
Rotational constants (GHz): 1.492, 0.159, 0.148

FC(F)(F)c1nc(/C=C\c2cnncn2)c[nH]1, C9H6F3N5

Vibrational wavenumbers, cm⁻¹: 14, 22, 56, 85, 98, 126, 160, 216, 232, 268, 364, 386, 393, 416, 428, 549, 554, 574, 594, 607, 640, 682, 688, 744, 761, 780, 792, 820, 849, 890, 933, 983, 984, 991, 1006, 1015, 1067, 1112, 1152, 1165, 1203, 1222, 1230, 1247, 1270, 1284, 1324, 1356, 1414, 1461, 1477, 1494, 1554, 1563, 1596, 1601, 1681, 3163, 3180, 3188, 3194, 3321, 3663
Zero-point energy: 406 kJ/mol
Entropy at 298.15 K (vibrations below 60 cm^-1 counted as 60): 494.6 J/(mol K)
Rotational constants (GHz): 1.648, 0.176, 0.163

CO/C(CC(N)=O)=N/CS(C)(=O)=O, C6H12N2O4S

Vibrational wavenumbers, cm⁻¹: 30, 53, 61, 78, 102, 124, 178, 187, 197, 217, 246, 280, 331, 339, 384, 407, 422, 460, 483, 525, 538, 577, 633, 683, 706, 743, 797, 847, 906, 937, 950, 975, 1005, 1069, 1121, 1135, 1165, 1183, 1210, 1224, 1236, 1301, 1308, 1343, 1352, 1367, 1396, 1455, 1462, 1465, 1482, 1486, 1494, 1505, 1653, 1706, 1779, 3038, 3060, 3064, 3091, 3110, 3139, 3152, 3172, 3178, 3181, 3544, 3706
Zero-point energy: 519 kJ/mol
Entropy at 298.15 K (vibrations below 60 cm^-1 counted as 60): 505.4 J/(mol K)
Rotational constants (GHz): 1.082, 0.472, 0.387

O=C1CC(=O)N(C(F)F)C(=O)N1, C5H4F2N2O3

Vibrational wavenumbers, cm⁻¹: 9, 51, 83, 128, 156, 211, 303, 389, 430, 448, 498, 512, 534, 600, 624, 629, 693, 696, 766, 816, 942, 958, 1101, 1131, 1158, 1196, 1221, 1261, 1315, 1366, 1418, 1424, 1434, 1442, 1464, 1788, 1803, 1832, 3072, 3136, 3188, 3602
Zero-point energy: 274 kJ/mol
Entropy at 298.15 K (vibrations below 60 cm^-1 counted as 60): 423.5 J/(mol K)
Rotational constants (GHz): 1.671, 0.737, 0.565

C=C[C@H](OC(=O)CC(=O)OC)C(C)(C)C, C11H18O4

Vibrational wavenumbers, cm⁻¹: 13, 38, 49, 53, 57, 76, 100, 141, 158, 191, 215, 232, 259, 264, 279, 284, 316, 324, 354, 376, 408, 416, 434, 468, 541, 583, 615, 681, 694, 789, 822, 870, 911, 926, 953, 956, 958, 964, 978, 1001, 1018, 1025, 1048, 1069, 1071, 1175, 1186, 1188, 1219, 1240, 1257, 1271, 1302, 1312, 1318, 1344, 1353, 1365, 1402, 1404, 1431, 1458, 1469, 1479, 1486, 1493, 1495, 1496, 1507, 1512, 1513, 1529, 1694, 1795, 1813, 3029, 3031, 3036, 3063, 3081, 3093, 3101, 3106, 3108, 3118, 3120, 3124, 3145, 3147, 3155, 3169, 3181, 3241
Zero-point energy: 733 kJ/mol
Entropy at 298.15 K (vibrations below 60 cm^-1 counted as 60): 563.2 J/(mol K)
Rotational constants (GHz): 0.835, 0.431, 0.344

O=c1cc(Br)[nH]c(=O)[nH]1, C4H3BrN2O2

Vibrational wavenumbers, cm⁻¹: 123, 152, 167, 197, 290, 399, 485, 521, 573, 573, 591, 675, 728, 762, 831, 872, 997, 1006, 1110, 1243, 1316, 1404, 1422, 1496, 1660, 1775, 1812, 3265, 3612, 3647
Zero-point energy: 202 kJ/mol
Entropy at 298.15 K (vibrations below 60 cm^-1 counted as 60): 373.2 J/(mol K)
Rotational constants (GHz): 2.040, 0.697, 0.519